Isomers, computed (isolated molecules, 298.15 K, from a machine-learned potential, ±0.2 kcal/mol):

**C7H9F**

isomer                 relative enthalpy (kcal/mol)
C#CC[C@@H]1C[C@@H]1CF  1.3
C#CC[C@@H]1C[C@H]1CF   0.0

**C14H20N2S**

isomer                                    relative enthalpy (kcal/mol)
CN(c1cccnc1)[C@@H]1SC[C@@H]2CCCC[C@@H]21  4.8
CN(c1cccnc1)[C@@H]1SC[C@H]2CCCC[C@@H]21   2.5
CN(c1cccnc1)[C@@H]1SC[C@H]2CCCC[C@H]21    1.3
CN(c1cccnc1)[C@@H]1SC[C@@H]2CCCC[C@H]21   0.0

**C7H5FO2**

isomer                   relative enthalpy (kcal/mol)
[O-]/[O+]=C/c1ccc(F)cc1  1.6
[O-]/[O+]=C\c1ccc(F)cc1  0.0

**C10H18O**

isomer                relative enthalpy (kcal/mol)
CC(C)(C)/C=C\OCC1CC1  1.8
CC(C)(C)/C=C/OCC1CC1  0.0

**C11H13NO**

isomer                        relative enthalpy (kcal/mol)
O[C@@H]1CCC=C[C@@H]1c1ccncc1  0.8
O[C@@H]1CCC=C[C@H]1c1ccncc1   0.0

**C5H7F3O2**

isomer                        relative enthalpy (kcal/mol)
O[C@@H]1CO[C@@H](C(F)(F)F)C1  0.0
O[C@@H]1CO[C@H](C(F)(F)F)C1   0.0

**C5H3N**

isomer       relative enthalpy (kcal/mol)
C#C/C=C\C#N  0.2
C#C/C=C/C#N  0.0

**C6H9NO3S**

isomer                         relative enthalpy (kcal/mol)
CS(=O)(=O)/N=C\C=C/[C@@H]1CO1  5.3
CS(=O)(=O)/N=C\C=C\[C@@H]1CO1  2.5
CS(=O)(=O)/N=C/C=C\[C@@H]1CO1  2.1
CS(=O)(=O)/N=C/C=C/[C@@H]1CO1  0.0